Bonds broken and formed (computed, gas phase, 298.15 K, bond dissociation enthalpies in kJ/mol, machine-learned potential, ±2 kJ/mol):

C=CC(COC)SC=CC1CCC1 + ammonia, N → CON + C=CC(C)SC=CC1CCC1
Broken: O-C in C=CC(COC)SC=CC1CCC1 352, N-H in ammonia, N 449
Formed: O-N in CON 231, C-H in C=CC(C)SC=CC1CCC1 425
ΔH = 801 - 656 = 145 kJ/mol